Distorted molecules, computed positions (Å) and forces (eV/Å, ±0.009). Atoms in the order of the SMILES, hydrogens last

**COC[C@H](F)CCC(=O)O**

Energy above the relaxed shape: 7.950 eV

atom	x (Å)	y (Å)	z (Å)	Fx (eV/Å)	Fy (eV/Å)	Fz (eV/Å)
C1	2.646	0.738	2.357	1.387	-2.410	-0.717
O2	1.549	0.150	1.773	-0.061	-4.295	-4.417
C3	0.386	0.844	1.346	5.118	0.923	5.831
C4	-0.513	0.222	0.582	-1.612	-10.193	-3.234
F5	-1.105	-1.035	1.431	0.858	2.178	-1.034
C6	-0.135	-0.564	-0.741	12.592	7.869	7.408
C7	-0.936	-1.000	-1.663	-7.613	-9.972	-4.723
C8	-1.918	-0.334	-2.494	6.518	10.576	7.011
O9	-1.646	1.027	-2.162	-3.263	-5.511	-3.257
O10	-2.804	-0.802	-3.202	-0.659	-4.250	-1.096
H11	3.589	-0.012	2.430	-2.170	1.611	-0.870
H12	2.232	0.670	3.293	0.548	1.958	3.398
H13	2.860	1.616	1.804	0.748	1.346	0.439
H14	0.612	1.791	1.091	0.883	3.316	-1.953
H15	0.110	0.999	2.340	-2.722	0.706	1.508
H16	-1.354	0.643	0.354	-4.653	3.370	-0.644
H17	0.811	-1.216	-0.341	-2.732	0.728	-1.328
H18	0.550	0.350	-1.205	-1.231	-1.780	0.649
H19	-1.536	-1.780	-1.012	0.022	0.649	-1.338
H20	-0.510	-1.749	-2.343	0.678	-0.018	0.150
H21	-3.251	-0.065	-3.468	-2.637	3.198	-1.784

**O=C(O)N(OC(F)(F)F)c1cccs1**

Energy above the relaxed shape: 4.288 eV

atom	x (Å)	y (Å)	z (Å)	Fx (eV/Å)	Fy (eV/Å)	Fz (eV/Å)
O1	1.554	0.345	2.168	-1.095	-1.913	7.127
C2	1.787	0.522	1.083	1.223	3.604	-7.831
O3	2.849	1.201	0.557	-4.037	-1.780	-4.198
N4	0.914	0.208	0.029	-4.417	-0.257	-0.964
O5	0.808	1.072	-1.209	-0.329	0.728	7.147
C6	1.121	0.236	-2.127	4.929	3.992	-1.564
F7	2.369	-0.135	-2.043	1.920	-3.627	1.747
F8	1.279	1.070	-3.073	-1.132	3.462	-5.947
F9	0.293	-0.593	-2.442	-3.550	-5.282	-0.773
C10	-0.542	-0.044	0.326	2.971	-0.832	0.719
C11	-1.084	-1.300	0.288	-7.098	13.470	6.561
C12	-2.465	-1.236	0.722	-0.150	1.413	1.594
C13	-2.804	-0.006	1.298	1.907	-1.056	-1.945
S14	-1.544	1.134	1.041	-0.044	0.166	0.374
H15	3.394	1.344	1.225	4.001	1.171	4.675
H16	-0.851	-2.028	-0.092	5.573	-13.263	-6.937
H17	-3.231	-2.004	0.773	0.569	-0.304	-0.335
H18	-3.741	0.343	1.592	-1.242	0.309	0.550

**CS/C=N/OC(=O)CCF**

Energy above the relaxed shape: 0.416 eV

atom	x (Å)	y (Å)	z (Å)	Fx (eV/Å)	Fy (eV/Å)	Fz (eV/Å)
C1	2.248	-3.165	0.648	-1.917	2.571	-0.758
S2	1.413	-3.475	-0.969	1.224	-1.264	0.973
C3	0.522	-2.072	-1.125	-1.288	0.217	-1.747
N4	0.491	-1.160	-0.266	-0.135	1.574	1.157
O5	-0.394	-0.099	-0.713	0.788	-1.219	-0.136
C6	-0.407	0.935	0.161	-3.129	0.070	-3.355
O7	0.169	1.029	1.156	2.153	0.280	3.227
C8	-1.425	1.929	-0.409	1.325	0.858	1.361
C9	-1.513	3.120	0.565	1.424	-0.034	-2.044
F10	-2.374	4.025	0.005	-0.604	0.560	-0.052
H11	1.494	-2.991	1.446	0.536	-0.291	-0.604
H12	2.850	-2.252	0.530	-0.236	-0.361	0.115
H13	2.851	-3.976	0.810	1.351	-2.014	0.538
H14	-0.063	-2.035	-2.054	0.133	0.130	0.260
H15	-1.036	2.280	-1.349	-0.065	0.085	-0.478
H16	-2.388	1.476	-0.552	-0.318	-0.253	-0.060
H17	-0.534	3.639	0.687	-0.639	-0.599	0.005
H18	-1.881	2.796	1.485	-0.602	-0.307	1.599

**N#CCCC#Cc1ccc(Cl)cc1**

Energy above the relaxed shape: 0.321 eV

atom	x (Å)	y (Å)	z (Å)	Fx (eV/Å)	Fy (eV/Å)	Fz (eV/Å)
N1	-0.505	-5.000	-3.507	0.166	-3.247	-3.179
C2	-0.550	-4.198	-2.725	-0.114	3.352	3.252
C3	-0.575	-3.134	-1.714	-1.016	0.886	-1.160
C4	0.374	-1.966	-2.128	-0.286	-0.097	0.029
C5	0.309	-0.861	-1.169	0.114	-1.518	-1.195
C6	0.223	0.007	-0.357	0.088	1.742	1.834
C7	0.194	1.059	0.644	-2.227	0.812	-2.091
C8	-0.763	2.132	0.484	0.355	-1.319	-0.780
C9	-0.845	3.141	1.406	-0.297	0.719	-0.344
C10	0.069	3.110	2.451	-0.293	1.183	1.373
Cl11	-0.021	4.402	3.669	0.078	-0.561	-0.594
C12	0.987	2.104	2.646	-0.242	0.103	-0.076
C13	1.021	1.077	1.715	1.200	-0.813	0.887
H14	-1.643	-2.768	-1.638	1.231	-0.320	0.039
H15	-0.284	-3.559	-0.782	0.184	-0.151	0.770
H16	0.094	-1.588	-3.119	0.013	-0.224	0.203
H17	1.403	-2.339	-2.208	-0.230	0.049	0.057
H18	-1.430	2.130	-0.389	0.377	-0.089	0.478
H19	-1.572	3.968	1.268	0.701	-0.709	0.335
H20	1.622	2.102	3.514	0.120	0.047	0.052
H21	1.701	0.243	1.837	0.076	0.157	0.109

**COc1ccc(CC(=O)N(C)CCC#N)cc1**

Energy above the relaxed shape: 2.615 eV

atom	x (Å)	y (Å)	z (Å)	Fx (eV/Å)	Fy (eV/Å)	Fz (eV/Å)
C1	2.459	3.869	-1.044	2.250	-0.077	-2.136
O2	3.137	2.654	-0.917	-0.705	-2.852	0.653
C3	2.320	1.469	-0.937	5.907	1.485	1.421
C4	1.041	1.426	-1.128	-3.828	0.591	-0.902
C5	0.329	0.261	-1.122	-0.054	-1.671	0.459
C6	0.957	-0.962	-0.798	-3.325	2.708	-1.543
C7	0.251	-2.202	-0.782	-2.352	-2.284	-0.468
C8	-1.218	-2.033	-0.353	1.300	-1.044	0.803
O9	-2.172	-2.276	-1.060	-0.361	0.235	-0.864
N10	-1.393	-1.762	0.958	-1.523	1.671	2.254
C11	-0.403	-1.363	1.980	1.811	-3.346	-1.286
C12	-2.779	-1.436	1.382	-0.617	-3.222	1.381
C13	-3.381	-0.239	0.807	0.137	2.263	-3.448
C14	-2.586	0.999	1.058	-9.495	-15.221	-4.669
N15	-2.073	1.857	1.374	8.946	14.666	5.059
C16	2.243	-0.875	-0.615	5.862	-1.701	1.279
C17	2.964	0.285	-0.638	1.932	1.212	-0.377
H18	2.036	3.822	-2.031	-0.700	0.740	-0.466
H19	3.271	4.619	-1.042	-0.680	-0.164	0.151
H20	1.752	4.031	-0.311	-1.505	0.413	1.637
H21	0.558	2.324	-1.307	-1.244	1.445	-0.428
H22	-0.705	0.263	-1.360	-0.770	0.149	-0.069
H23	0.725	-2.931	-0.122	-0.005	0.025	-0.048
H24	0.139	-2.685	-1.765	0.373	0.265	0.170
H25	-0.553	-1.963	2.915	-0.377	0.940	-0.671
H26	0.591	-1.799	1.608	-1.157	1.142	0.604
H27	-0.346	-0.311	2.100	0.052	0.855	0.332
H28	-3.463	-2.331	1.083	1.198	1.462	0.660
H29	-2.826	-1.303	2.509	0.430	-0.605	-1.251
H30	-4.412	-0.076	1.123	0.184	-0.053	0.157
H31	-3.403	-0.341	-0.337	-0.144	0.012	1.560
H32	2.874	-1.769	-0.423	-0.752	0.366	-0.037
H33	4.060	0.347	-0.514	-0.786	-0.402	0.086

**C=CC[C@H](O)C(=O)Cc1ccncc1**

Energy above the relaxed shape: 1.426 eV

atom	x (Å)	y (Å)	z (Å)	Fx (eV/Å)	Fy (eV/Å)	Fz (eV/Å)
C1	-1.851	1.163	2.752	-0.030	-0.006	-0.016
C2	-0.545	0.904	2.754	0.019	-0.007	-0.003
C3	0.087	-0.230	2.012	0.020	-0.003	0.018
C4	1.236	0.230	1.107	-0.013	0.000	-0.035
O5	2.310	0.681	1.886	0.002	0.034	0.003
C6	0.798	1.329	0.151	0.106	0.027	0.012
O7	1.393	2.385	0.145	-0.042	-0.018	0.000
C8	-0.377	1.071	-0.767	0.311	0.017	-0.266
C9	-0.222	-0.189	-1.577	-4.216	-0.721	2.806
C10	-1.119	-1.245	-1.475	-0.885	-0.121	0.586
C11	-0.915	-2.384	-2.248	-0.043	-0.164	-0.055
N12	0.104	-2.536	-3.093	-0.254	-1.090	-0.398
C13	0.963	-1.515	-3.186	-0.733	-4.441	-1.853
C14	0.699	-0.495	-2.436	8.115	8.847	-1.342
H15	-2.263	1.996	3.301	0.000	0.007	0.003
H16	-2.548	0.534	2.210	0.010	0.008	0.006
H17	0.130	1.543	3.311	-0.002	-0.002	0.004
H18	0.527	-0.941	2.714	-0.006	0.000	-0.004
H19	-0.659	-0.769	1.425	-0.009	-0.005	-0.003
H20	1.553	-0.623	0.495	0.001	-0.002	-0.002
H21	2.515	1.571	1.566	-0.004	-0.032	0.001
H22	-1.275	1.012	-0.149	0.005	-0.073	-0.051
H23	-0.469	1.940	-1.417	0.018	-0.009	-0.016
H24	-1.970	-1.187	-0.811	-0.089	-0.107	0.010
H25	-1.608	-3.215	-2.183	0.024	0.040	0.008
H26	1.785	-1.649	-3.877	0.007	0.339	0.180
H27	1.574	0.452	-2.586	-2.311	-2.514	0.408